# Heats of reaction, calculated (isolated molecules, 298.15 K, ±0.7 kcal/mol)

reaction: type, heat of reaction (kcal/mol), ΔG (kcal/mol)
COC(=O)CC(=O)OCBr + water (O) = methanol (CO) + O=C(O)CC(=O)OCBr: hydrolysis of the C(=O)-O bond, 5.3, 3.9
COC(=O)CC(=O)OCBr + chlorine (ClCl) = O=C(CC(=O)OCBr)OCCl + hydrogen chloride (Cl): chlorination of a saturated carbon, -27.3, -26.2
COC(=O)CC(=O)OCBr + methane (C) = CCC(=O)OCBr + methyl formate (COC=O): exchange of groups with methane, 7.6, 5.0
COC(=O)CC(=O)OCBr + methane (C) = CC(=O)OCBr + methyl acetate (COC(C)=O): exchange of groups with methane, 0.7, -3.1
CC(=O)CCC(C)S(C)(=O)=O + hydrogen cyanide (C#N) = CC(CCC(C)(O)C#N)S(C)(=O)=O: addition of hydrogen cyanide to the carbonyl group, -9.6, 2.5
CC(=O)CCC(C)S(C)(=O)=O + hydroxylamine (NO) = CC(CCC(C)S(C)(=O)=O)=NO + water (O): oxime formation, -9.2, -8.4
CC(=O)CCC(C)S(C)(=O)=O + methylamine (CN) = CN=C(C)CCC(C)S(C)(=O)=O + water (O): imine formation with methylamine, 0.6, 1.6
CC(=O)CCC(C)S(C)(=O)=O + hydrogen ([H][H]) = CC(O)CCC(C)S(C)(=O)=O: hydrogenation of the C=O bond, -12.2, -2.4
COC(=O)CC(C#N)S(C)=O + water (O) = COC(=O)CC(C(N)=O)S(C)=O: addition of water to the C≡N bond, -23.1, -11.0
COC(=O)CC(C#N)S(C)=O + methane (C) = hydrogen cyanide (C#N) + COC(=O)CC(C)S(C)=O: exchange of groups with methane, 5.4, 5.0
COC(=O)CC(C#N)S(C)=O + chlorine (ClCl) = COC(=O)CC(Cl)(C#N)S(C)=O + hydrogen chloride (Cl): chlorination of a saturated carbon, -22.3, -21.3
COC(=O)CC(C#N)S(C)=O + chlorine (ClCl) = COC(=O)CC(C#N)S(=O)CCl + hydrogen chloride (Cl): chlorination of a saturated carbon, -24.1, -22.8
Cc1ccc2ccc(-c3ccccc3)nc2c1 + chlorine (ClCl) = ClCc1ccc2ccc(-c3ccccc3)nc2c1 + hydrogen chloride (Cl): chlorination of a saturated carbon, -26.9, -26.0
Cc1ccc2ccc(-c3ccccc3)nc2c1 + chlorine (ClCl) = Cc1ccc2ccc(-c3ccccc3)nc2c1Cl + hydrogen chloride (Cl): chlorination of the aromatic ring, -28.2, -27.2
Cc1ccc2ccc(-c3ccccc3)nc2c1 + nitric acid (O[N+](=O)[O-]) = Cc1ccc2cc([N+](=O)[O-])c(-c3ccccc3)nc2c1 + water (O): nitration of the aromatic ring with nitric acid, -24.0, -22.7
Cc1ccc2ccc(-c3ccccc3)nc2c1 + chlorine (ClCl) = Cc1ccc2ccc(-c3ccccc3Cl)nc2c1 + hydrogen chloride (Cl): chlorination of the aromatic ring, -27.2, -26.4